Calculated positions (Å) and forces (eV/Å, ±0.009), a distorted molecule. Atoms in the order of the SMILES, hydrogens last

**C=C[SiH2]C[S@@](C)=O**

Energy above the relaxed shape: 1.15 eV

| atom | x (Å) | y (Å) | z (Å) | Fx (eV/Å) | Fy (eV/Å) | Fz (eV/Å) |
| --- | --- | --- | --- | --- | --- | --- |
| C1 | -2.01 | -0.60 | -1.55 | -1.91 | 0.26 | -0.72 |
| C2 | -0.77 | -0.83 | -1.18 | 0.74 | 3.89 | -0.92 |
| Si3 | 0.52 | 0.54 | -1.32 | -0.13 | -1.58 | 0.55 |
| C4 | 1.10 | 1.23 | 0.35 | -0.94 | -0.63 | 0.53 |
| S5 | 1.69 | -0.14 | 1.39 | -2.25 | 0.83 | 1.17 |
| C6 | 0.04 | -0.41 | 2.20 | 2.04 | 6.38 | 2.53 |
| O7 | 1.75 | -1.31 | 0.54 | 0.88 | -1.61 | -1.31 |
| H8 | -2.36 | 0.35 | -1.99 | 0.49 | -0.24 | 0.30 |
| H9 | -2.82 | -1.32 | -1.51 | 0.16 | -0.27 | 0.14 |
| H10 | -0.41 | -1.69 | -0.79 | 0.73 | -3.20 | 1.28 |
| H11 | 1.67 | -0.03 | -2.03 | 0.15 | 0.23 | -0.02 |
| H12 | -0.07 | 1.60 | -2.08 | -0.34 | 0.87 | -0.46 |
| H13 | 0.32 | 1.73 | 0.96 | 0.75 | 0.08 | -0.77 |
| H14 | 1.97 | 1.82 | 0.15 | 0.48 | 0.92 | 0.01 |
| H15 | 0.15 | -1.18 | 2.84 | 0.50 | -3.13 | 2.21 |
| H16 | -0.23 | 0.56 | 2.95 | 0.85 | -2.39 | -1.98 |
| H17 | -0.75 | -0.52 | 1.58 | -2.21 | -0.42 | -2.54 |